Relaxed molecules, calculated positions (Å). Atoms in the order of the SMILES, hydrogens last

NCNC(=O)N[C@H]1CO1:

atom x y z
N1 -2.934 -0.874 0.591
C2 -2.324 -0.149 -0.495
N3 -0.873 0.012 -0.446
C4 -0.349 0.777 0.558
O5 -1.025 1.434 1.328
N6 1.031 0.745 0.637
C7 1.835 0.375 -0.464
C8 3.129 -0.251 -0.223
O9 2.016 -1.031 -0.665
H10 -2.557 -1.808 0.667
H11 -2.755 -0.389 1.461
H12 -2.551 -0.648 -1.434
H13 -2.755 0.847 -0.520
H14 -0.307 -0.752 -0.779
H15 1.413 1.370 1.325
H16 1.659 0.906 -1.393
H17 3.921 -0.130 -0.949
H18 3.430 -0.432 0.800

C#CC[C@](N)(O)C1CC1:

atom x y z
C1 0.910 -0.013 3.509
C2 0.882 -0.391 2.365
C3 0.771 -0.794 0.965
C4 -0.325 0.002 0.234
N5 0.065 1.390 0.199
O6 -1.580 -0.214 0.876
C7 -0.494 -0.556 -1.157
C8 0.530 -0.274 -2.215
C9 -0.848 0.317 -2.324
H10 0.964 0.297 4.523
H11 0.519 -1.852 0.908
H12 1.720 -0.640 0.454
H13 -0.732 1.954 -0.063
H14 0.359 1.690 1.121
H15 -1.468 0.002 1.808
H16 -0.934 -1.543 -1.153
H17 1.321 0.411 -1.950
H18 0.801 -1.076 -2.884
H19 -1.527 -0.090 -3.056
H20 -0.933 1.380 -2.163

NCC1=CCC[C@H]1c1ccccc1:

atom x y z
N1 2.111 1.900 0.751
C2 1.071 1.282 1.577
C3 0.863 -0.182 1.335
C4 0.985 -1.167 2.229
C5 0.785 -2.525 1.614
C6 0.128 -2.183 0.267
C7 0.568 -0.738 -0.048
C8 -0.440 0.057 -0.838
C9 -0.158 0.492 -2.131
C10 -1.089 1.227 -2.859
C11 -2.320 1.540 -2.295
C12 -2.612 1.115 -1.002
C13 -1.679 0.380 -0.282
H14 1.831 1.890 -0.221
H15 2.967 1.365 0.816
H16 1.320 1.441 2.626
H17 0.144 1.825 1.383
H18 1.253 -1.017 3.267
H19 1.749 -3.024 1.476
H20 0.169 -3.187 2.222
H21 0.381 -2.879 -0.532
H22 -0.957 -2.193 0.385
H23 1.501 -0.753 -0.622
H24 0.801 0.249 -2.573
H25 -0.852 1.554 -3.861
H26 -3.045 2.113 -2.856
H27 -3.566 1.359 -0.556
H28 -1.909 0.059 0.727